**Bonds broken and formed (calculated, gas phase, 298.15 K, bond dissociation enthalpies in kcal/mol, from a machine-learned potential, ±0.6 kcal/mol)**

CC#CC1C=CC(CCO)C=C1 + Cl → CCl + C#CC1C=CC(CCO)C=C1: ΔH 12.2 kcal/mol
  broken: C-C in CC#CC1C=CC(CCO)C=C1 126.1, Cl-H in Cl 103.0
  formed: C-Cl in CCl 83.6, C-H in C#CC1C=CC(CCO)C=C1 133.3